Conformers of CN(C)[C@H](O)Cc1ccc([N+](=O)[O-])cc1 (calculated, isolated molecules, atoms numbered as in the SMILES, hydrogens last, ±0.004 eV)

conformer	shape	ΔE (eV)
1	C1-N2-C4-O5 -162°; N2-C4-O5-H23 50°; N2-C4-C6-C7 -165°; C4-C6-C7-C8 -78°; C9-C10-N11-O12 0°	0.000
2	C1-N2-C4-O5 59°; N2-C4-O5-H23 76°; N2-C4-C6-C7 -163°; C4-C6-C7-C8 -84°; C9-C10-N11-O12 1°	0.013
3	C1-N2-C4-O5 60°; N2-C4-O5-H23 74°; N2-C4-C6-C7 -160°; C4-C6-C7-C8 -78°; C9-C10-N11-O12 -179°	0.015
4	C1-N2-C4-O5 -156°; N2-C4-O5-H23 42°; N2-C4-C6-C7 -67°; C4-C6-C7-C8 113°; C9-C10-N11-O12 -1°	0.035
5	C1-N2-C4-O5 56°; N2-C4-O5-H23 -75°; N2-C4-C6-C7 -64°; C4-C6-C7-C8 -91°; C9-C10-N11-O12 1°	0.060